# Enthalpies of homolysis, computed (gas phase, 298.15 K, machine-learned potential, ±0.6 kcal/mol)

## NCC1CCCC1c1ccccc1

{"bond": "C-N", "radicals_formed": "amino radical, [NH2] + [CH2]C1CCCC1c1ccccc1", "enthalpy_of_homolysis_kcal_per_mol": 85.7}
{"bond": "C-C", "radicals_formed": "[CH2]N + [CH]1CCCC1c1ccccc1", "enthalpy_of_homolysis_kcal_per_mol": 79.4}
{"bond": "C-C", "radicals_formed": "NCC1[CH]CCC1 + phenyl radical, [c]1ccccc1", "enthalpy_of_homolysis_kcal_per_mol": 100.1}
{"bond": "N-H", "radicals_formed": "[NH]CC1CCCC1c1ccccc1 + hydrogen atom, [H]", "enthalpy_of_homolysis_kcal_per_mol": 99.1}
{"bond": "C-H", "radicals_formed": "N[CH]C1CCCC1c1ccccc1 + hydrogen atom, [H]", "enthalpy_of_homolysis_kcal_per_mol": 91.1}
{"bond": "C-H", "radicals_formed": "NC[C]1CCCC1c1ccccc1 + hydrogen atom, [H]", "enthalpy_of_homolysis_kcal_per_mol": 95.5}
{"bond": "C-H", "radicals_formed": "NCC1[CH]CCC1c1ccccc1 + hydrogen atom, [H]", "enthalpy_of_homolysis_kcal_per_mol": 96.2}
{"bond": "C-H", "radicals_formed": "NCC1C[CH]CC1c1ccccc1 + hydrogen atom, [H]", "enthalpy_of_homolysis_kcal_per_mol": 96.2}
{"bond": "C-H", "radicals_formed": "NCC1CC[CH]C1c1ccccc1 + hydrogen atom, [H]", "enthalpy_of_homolysis_kcal_per_mol": 96.2}
{"bond": "C-H", "radicals_formed": "NCC1CCC[C]1c1ccccc1 + hydrogen atom, [H]", "enthalpy_of_homolysis_kcal_per_mol": 84.2}
{"bond": "C-H", "radicals_formed": "NCC1CCCC1c1[c]cccc1 + hydrogen atom, [H]", "enthalpy_of_homolysis_kcal_per_mol": 112.0}
{"bond": "C-H", "radicals_formed": "NCC1CCCC1c1c[c]ccc1 + hydrogen atom, [H]", "enthalpy_of_homolysis_kcal_per_mol": 112.4}
{"bond": "C-H", "radicals_formed": "NCC1CCCC1c1cc[c]cc1 + hydrogen atom, [H]", "enthalpy_of_homolysis_kcal_per_mol": 112.9}

## CC(=O)Nc1ccc2cc(C(F)(F)F)oc2c1

{"bond": "C-C", "radicals_formed": "methyl radical, [CH3] + O=[C]Nc1ccc2cc(C(F)(F)F)oc2c1", "enthalpy_of_homolysis_kcal_per_mol": 88.4}
{"bond": "C-N", "radicals_formed": "acetyl radical, C[C]=O + [NH]c1ccc2cc(C(F)(F)F)oc2c1", "enthalpy_of_homolysis_kcal_per_mol": 82.3}
{"bond": "C-N", "radicals_formed": "CC([NH])=O + FC(F)(F)c1cc2cc[c]cc2o1", "enthalpy_of_homolysis_kcal_per_mol": 110.1}
{"bond": "C-C", "radicals_formed": "CC(=O)Nc1ccc2c[c]oc2c1 + F[C](F)F", "enthalpy_of_homolysis_kcal_per_mol": 115.0}
{"bond": "C-F", "radicals_formed": "CC(=O)Nc1ccc2cc([C](F)F)oc2c1 + fluorine atom, [F]", "enthalpy_of_homolysis_kcal_per_mol": 116.9}
{"bond": "C-H", "radicals_formed": "[CH2]C(=O)Nc1ccc2cc(C(F)(F)F)oc2c1 + hydrogen atom, [H]", "enthalpy_of_homolysis_kcal_per_mol": 97.9}
{"bond": "N-H", "radicals_formed": "CC(=O)[N]c1ccc2cc(C(F)(F)F)oc2c1 + hydrogen atom, [H]", "enthalpy_of_homolysis_kcal_per_mol": 95.6}
{"bond": "C-H", "radicals_formed": "CC(=O)Nc1[c]cc2cc(C(F)(F)F)oc2c1 + hydrogen atom, [H]", "enthalpy_of_homolysis_kcal_per_mol": 113.6}
{"bond": "C-H", "radicals_formed": "CC(=O)Nc1c[c]c2cc(C(F)(F)F)oc2c1 + hydrogen atom, [H]", "enthalpy_of_homolysis_kcal_per_mol": 113.9}
{"bond": "C-H", "radicals_formed": "CC(=O)Nc1ccc2[c]c(C(F)(F)F)oc2c1 + hydrogen atom, [H]", "enthalpy_of_homolysis_kcal_per_mol": 121.1}
{"bond": "C-H", "radicals_formed": "CC(=O)Nc1[c]c2oc(C(F)(F)F)cc2cc1 + hydrogen atom, [H]", "enthalpy_of_homolysis_kcal_per_mol": 115.8}

## CC(C)c1c[nH]c([N+](=O)[O-])n1

{"bond": "C-C", "radicals_formed": "methyl radical, [CH3] + C[CH]c1c[nH]c([N+](=O)[O-])n1", "enthalpy_of_homolysis_kcal_per_mol": 78.6}
{"bond": "C-C", "radicals_formed": "isopropyl radical, C[CH]C + O=[N+]([O-])c1n[c]c[nH]1", "enthalpy_of_homolysis_kcal_per_mol": 109.2}
{"bond": "C-H", "radicals_formed": "[CH2]C(C)c1c[nH]c([N+](=O)[O-])n1 + hydrogen atom, [H]", "enthalpy_of_homolysis_kcal_per_mol": 102.6}
{"bond": "C-H", "radicals_formed": "C[C](C)c1c[nH]c([N+](=O)[O-])n1 + hydrogen atom, [H]", "enthalpy_of_homolysis_kcal_per_mol": 87.0}
{"bond": "C-H", "radicals_formed": "CC(C)c1[c][nH]c([N+](=O)[O-])n1 + hydrogen atom, [H]", "enthalpy_of_homolysis_kcal_per_mol": 120.7}
{"bond": "N-H", "radicals_formed": "CC(C)C1=C[N]C([N+](=O)[O-])=N1 + hydrogen atom, [H]", "enthalpy_of_homolysis_kcal_per_mol": 98.6}
{"bond": "C-N", "radicals_formed": "CC(C)c1c[nH][c]n1 + O=[N+][O-]", "enthalpy_of_homolysis_kcal_per_mol": 74.0}

## CC(C)Nc1ncc(NC(=O)NC2CCCC2)[nH]1

{"bond": "C-C", "radicals_formed": "methyl radical, [CH3] + C[CH]Nc1ncc(NC(=O)NC2CCCC2)[nH]1", "enthalpy_of_homolysis_kcal_per_mol": 83.3}
{"bond": "C-N", "radicals_formed": "isopropyl radical, C[CH]C + [NH]c1ncc(NC(=O)NC2CCCC2)[nH]1", "enthalpy_of_homolysis_kcal_per_mol": 63.5}
{"bond": "C-N", "radicals_formed": "CC(C)[NH] + O=C(Nc1cn[c][nH]1)NC1CCCC1", "enthalpy_of_homolysis_kcal_per_mol": 106.9}
{"bond": "C-N", "radicals_formed": "CC(C)Nc1nc[c][nH]1 + [NH]C(=O)NC1CCCC1", "enthalpy_of_homolysis_kcal_per_mol": 112.5}
{"bond": "C-N", "radicals_formed": "CC(C)Nc1ncc([NH])[nH]1 + O=[C]NC1CCCC1", "enthalpy_of_homolysis_kcal_per_mol": 68.3}
{"bond": "C-N", "radicals_formed": "CC(C)Nc1ncc(N[C]=O)[nH]1 + [NH]C1CCCC1", "enthalpy_of_homolysis_kcal_per_mol": 96.4}
{"bond": "C-N", "radicals_formed": "CC(C)Nc1ncc(NC([NH])=O)[nH]1 + [CH]1CCCC1", "enthalpy_of_homolysis_kcal_per_mol": 71.9}
{"bond": "C-H", "radicals_formed": "[CH2]C(C)Nc1ncc(NC(=O)NC2CCCC2)[nH]1 + hydrogen atom, [H]", "enthalpy_of_homolysis_kcal_per_mol": 101.9}
{"bond": "C-H", "radicals_formed": "C[C](C)Nc1ncc(NC(=O)NC2CCCC2)[nH]1 + hydrogen atom, [H]", "enthalpy_of_homolysis_kcal_per_mol": 93.2}
{"bond": "N-H", "radicals_formed": "CC(C)[N]c1ncc(NC(=O)NC2CCCC2)[nH]1 + hydrogen atom, [H]", "enthalpy_of_homolysis_kcal_per_mol": 79.4}
{"bond": "C-H", "radicals_formed": "CC(C)Nc1n[c]c(NC(=O)NC2CCCC2)[nH]1 + hydrogen atom, [H]", "enthalpy_of_homolysis_kcal_per_mol": 118.0}
{"bond": "N-H", "radicals_formed": "CC(C)Nc1ncc([N]C(=O)NC2CCCC2)[nH]1 + hydrogen atom, [H]", "enthalpy_of_homolysis_kcal_per_mol": 69.9}
{"bond": "N-H", "radicals_formed": "CC(C)Nc1ncc(NC(=O)[N]C2CCCC2)[nH]1 + hydrogen atom, [H]", "enthalpy_of_homolysis_kcal_per_mol": 90.4}
{"bond": "C-H", "radicals_formed": "CC(C)Nc1ncc(NC(=O)N[C]2CCCC2)[nH]1 + hydrogen atom, [H]", "enthalpy_of_homolysis_kcal_per_mol": 92.6}
{"bond": "C-H", "radicals_formed": "CC(C)Nc1ncc(NC(=O)NC2[CH]CCC2)[nH]1 + hydrogen atom, [H]", "enthalpy_of_homolysis_kcal_per_mol": 96.5}
{"bond": "C-H", "radicals_formed": "CC(C)Nc1ncc(NC(=O)NC2C[CH]CC2)[nH]1 + hydrogen atom, [H]", "enthalpy_of_homolysis_kcal_per_mol": 96.3}
{"bond": "N-H", "radicals_formed": "CC(C)NC1=NC=C(NC(=O)NC2CCCC2)[N]1 + hydrogen atom, [H]", "enthalpy_of_homolysis_kcal_per_mol": 77.1}

## N#Cc1cnc(O)nc1

{"bond": "C-C", "radicals_formed": "[C]#N + Oc1nc[c]cn1", "enthalpy_of_homolysis_kcal_per_mol": 134.7}
{"bond": "C-O", "radicals_formed": "N#Cc1cn[c]nc1 + hydroxyl radical, [OH]", "enthalpy_of_homolysis_kcal_per_mol": 119.7}
{"bond": "C-H", "radicals_formed": "N#Cc1[c]nc(O)nc1 + hydrogen atom, [H]", "enthalpy_of_homolysis_kcal_per_mol": 108.4}
{"bond": "O-H", "radicals_formed": "N#Cc1cnc([O])nc1 + hydrogen atom, [H]", "enthalpy_of_homolysis_kcal_per_mol": 105.1}

## COC(=O)COC(=O)c1cccc(Cl)c1

{"bond": "C-O", "radicals_formed": "methyl radical, [CH3] + [O]C(=O)COC(=O)c1cccc(Cl)c1", "enthalpy_of_homolysis_kcal_per_mol": 89.9}
{"bond": "C-O", "radicals_formed": "methoxy radical, C[O] + O=[C]COC(=O)c1cccc(Cl)c1", "enthalpy_of_homolysis_kcal_per_mol": 100.6}
{"bond": "C-C", "radicals_formed": "CO[C]=O + [CH2]OC(=O)c1cccc(Cl)c1", "enthalpy_of_homolysis_kcal_per_mol": 90.7}
{"bond": "C-O", "radicals_formed": "[CH2]C(=O)OC + [O]C(=O)c1cccc(Cl)c1", "enthalpy_of_homolysis_kcal_per_mol": 83.6}
{"bond": "C-O", "radicals_formed": "COC(=O)C[O] + O=[C]c1cccc(Cl)c1", "enthalpy_of_homolysis_kcal_per_mol": 102.3}
{"bond": "C-C", "radicals_formed": "COC(=O)CO[C]=O + Clc1c[c]ccc1", "enthalpy_of_homolysis_kcal_per_mol": 108.7}
{"bond": "C-Cl", "radicals_formed": "COC(=O)COC(=O)c1c[c]ccc1 + chlorine atom, [Cl]", "enthalpy_of_homolysis_kcal_per_mol": 96.7}
{"bond": "C-H", "radicals_formed": "[CH2]OC(=O)COC(=O)c1cccc(Cl)c1 + hydrogen atom, [H]", "enthalpy_of_homolysis_kcal_per_mol": 100.0}
{"bond": "C-H", "radicals_formed": "COC(=O)[CH]OC(=O)c1cccc(Cl)c1 + hydrogen atom, [H]", "enthalpy_of_homolysis_kcal_per_mol": 92.7}
{"bond": "C-H", "radicals_formed": "COC(=O)COC(=O)c1[c]ccc(Cl)c1 + hydrogen atom, [H]", "enthalpy_of_homolysis_kcal_per_mol": 114.6}
{"bond": "C-H", "radicals_formed": "COC(=O)COC(=O)c1c[c]cc(Cl)c1 + hydrogen atom, [H]", "enthalpy_of_homolysis_kcal_per_mol": 113.3}
{"bond": "C-H", "radicals_formed": "COC(=O)COC(=O)c1cc[c]c(Cl)c1 + hydrogen atom, [H]", "enthalpy_of_homolysis_kcal_per_mol": 114.6}
{"bond": "C-H", "radicals_formed": "COC(=O)COC(=O)c1[c]c(Cl)ccc1 + hydrogen atom, [H]", "enthalpy_of_homolysis_kcal_per_mol": 115.6}

## O=C(O)c1ccncc1C1CC1

{"bond": "C-O", "radicals_formed": "O=[C]c1ccncc1C1CC1 + hydroxyl radical, [OH]", "enthalpy_of_homolysis_kcal_per_mol": 108.6}
{"bond": "C-C", "radicals_formed": "O=[C]O + [c]1ccncc1C1CC1", "enthalpy_of_homolysis_kcal_per_mol": 101.5}
{"bond": "C-C", "radicals_formed": "O=C(O)c1[c]cncc1 + [CH]1CC1", "enthalpy_of_homolysis_kcal_per_mol": 112.0}
{"bond": "O-H", "radicals_formed": "[O]C(=O)c1ccncc1C1CC1 + hydrogen atom, [H]", "enthalpy_of_homolysis_kcal_per_mol": 108.7}
{"bond": "C-H", "radicals_formed": "O=C(O)c1[c]cncc1C1CC1 + hydrogen atom, [H]", "enthalpy_of_homolysis_kcal_per_mol": 113.8}
{"bond": "C-H", "radicals_formed": "O=C(O)c1c[c]ncc1C1CC1 + hydrogen atom, [H]", "enthalpy_of_homolysis_kcal_per_mol": 107.9}
{"bond": "C-H", "radicals_formed": "O=C(O)c1ccn[c]c1C1CC1 + hydrogen atom, [H]", "enthalpy_of_homolysis_kcal_per_mol": 106.0}
{"bond": "C-H", "radicals_formed": "O=C(O)c1ccncc1[C]1CC1 + hydrogen atom, [H]", "enthalpy_of_homolysis_kcal_per_mol": 96.6}
{"bond": "C-H", "radicals_formed": "O=C(O)c1ccncc1C1[CH]C1 + hydrogen atom, [H]", "enthalpy_of_homolysis_kcal_per_mol": 108.4}

## O=C(O)CCc1cccc(S)c1

{"bond": "C-O", "radicals_formed": "O=[C]CCc1cccc(S)c1 + hydroxyl radical, [OH]", "enthalpy_of_homolysis_kcal_per_mol": 109.7}
{"bond": "C-C", "radicals_formed": "O=[C]O + [CH2]Cc1cccc(S)c1", "enthalpy_of_homolysis_kcal_per_mol": 93.9}
{"bond": "C-C", "radicals_formed": "[CH2]C(=O)O + [CH2]c1cccc(S)c1", "enthalpy_of_homolysis_kcal_per_mol": 74.6}
{"bond": "C-C", "radicals_formed": "[CH2]CC(=O)O + Sc1c[c]ccc1", "enthalpy_of_homolysis_kcal_per_mol": 103.3}
{"bond": "C-S", "radicals_formed": "O=C(O)CCc1c[c]ccc1 + sulfanyl radical, [SH]", "enthalpy_of_homolysis_kcal_per_mol": 88.0}
{"bond": "O-H", "radicals_formed": "[O]C(=O)CCc1cccc(S)c1 + hydrogen atom, [H]", "enthalpy_of_homolysis_kcal_per_mol": 110.0}
{"bond": "C-H", "radicals_formed": "O=C(O)[CH]Cc1cccc(S)c1 + hydrogen atom, [H]", "enthalpy_of_homolysis_kcal_per_mol": 94.2}
{"bond": "C-H", "radicals_formed": "O=C(O)C[CH]c1cccc(S)c1 + hydrogen atom, [H]", "enthalpy_of_homolysis_kcal_per_mol": 89.3}
{"bond": "C-H", "radicals_formed": "O=C(O)CCc1[c]ccc(S)c1 + hydrogen atom, [H]", "enthalpy_of_homolysis_kcal_per_mol": 113.1}
{"bond": "C-H", "radicals_formed": "O=C(O)CCc1c[c]cc(S)c1 + hydrogen atom, [H]", "enthalpy_of_homolysis_kcal_per_mol": 112.6}
{"bond": "C-H", "radicals_formed": "O=C(O)CCc1cc[c]c(S)c1 + hydrogen atom, [H]", "enthalpy_of_homolysis_kcal_per_mol": 113.3}
{"bond": "S-H", "radicals_formed": "O=C(O)CCc1cccc([S])c1 + hydrogen atom, [H]", "enthalpy_of_homolysis_kcal_per_mol": 80.4}
{"bond": "C-H", "radicals_formed": "O=C(O)CCc1[c]c(S)ccc1 + hydrogen atom, [H]", "enthalpy_of_homolysis_kcal_per_mol": 112.8}